Conformers of NC[C@@H](O)[C@@H](O)CCl (calculated, gas phase, atoms numbered as in the SMILES, hydrogens last, ±0.4 kJ/mol)

conformer: shape | ΔE (kJ/mol)
1: H9-N1-C2-C3 -86°; N1-C2-C3-O4 -53°; C2-C3-O4-H14 37°; C2-C3-C5-O6 55°; C3-C5-O6-H16 170°; hydrogen bond O4-H···N1 2.15 Å | 0.00
2: H9-N1-C2-C3 -160°; N1-C2-C3-O4 52°; C2-C3-O4-H14 -36°; C2-C3-C5-O6 60°; C3-C5-O6-H16 172°; hydrogen bond O4-H···N1 2.12 Å | 0.02
3: H9-N1-C2-C3 79°; N1-C2-C3-O4 53°; C2-C3-O4-H14 -37°; C2-C3-C5-O6 58°; C3-C5-O6-H16 79°; hydrogen bond O4-H···N1 2.14 Å | 1.54
4: H9-N1-C2-C3 -161°; N1-C2-C3-O4 49°; C2-C3-O4-H14 -34°; C2-C3-C5-O6 -67°; C3-C5-O6-H16 -43°; hydrogen bond O4-H···N1 2.08 Å; hydrogen bond O6-H···O4 2.13 Å | 1.67
5: H9-N1-C2-C3 58°; N1-C2-C3-O4 -54°; C2-C3-O4-H14 175°; C2-C3-C5-O6 179°; C3-C5-O6-H16 170°; hydrogen bond O4-H···O6 2.22 Å | 6.16